Tautomeric equilibria, computed (isolated molecules, 298.15 K, from a machine-learned potential, ±0.02 eV)

| tautomer A | tautomer B | ΔH (A to B) (eV) | ΔG (A to B) (eV) | B at equilibrium (%) |
| --- | --- | --- | --- | --- |
| CC=C(O)OCCO | CCC(=O)OCCO | -1.168 | -1.177 | >99 |
| CC=C(O)OCCl | CCC(=O)OCCl | -1.060 | -1.057 | >99 |
| CC=C(O)OCF | CCC(=O)OCF | -1.101 | -1.104 | >99 |
| CC=C(O)OCN | CCC(=O)OCN | -1.167 | -1.178 | >99 |
| C=C(O)NCOC(=O)CC | CCC(=O)OCNC(C)=O | -1.025 | -1.059 | >99 |
| CC=C(O)OCNC(C)=O | CCC(=O)OCNC(C)=O | -1.086 | -1.115 | >99 |
| CCC(=O)OCN=C(C)O | CCC(=O)OCNC(C)=O | -0.620 | -0.645 | >99 |
| CC=C(O)OCN=C(C)O | CCC(=O)OCNC(C)=O | -1.764 | -1.800 | >99 |
| CC=C(O)OCO | CCC(=O)OCO | -1.202 | -1.182 | >99 |
| CC=C(O)OCOC | CCC(=O)OCOC | -1.071 | -1.080 | >99 |
| CC=C(O)OCOC(C)=O | CCC(=O)OCOC(C)=O | -1.033 | -1.072 | >99 |
| C=C(O)OCOC(=O)CC | CCC(=O)OCOC(C)=O | -1.075 | -1.142 | >99 |
| C=C(O)OCOC(O)=CC | CCC(=O)OCOC(C)=O | -2.220 | -2.265 | >99 |